Conformers of C#CCCC(=O)[Si](C)(C)C, calculated (gas phase, atoms numbered as in the SMILES, hydrogens last, machine-learned potential, ±0.4 kJ/mol)

conformer,shape,ΔE (kJ/mol)
1,C2-C3-C4-C5 180°; C3-C4-C5-O6 4°; C4-C5-Si7-C8 83°,0.0
2,C2-C3-C4-C5 180°; C3-C4-C5-O6 2°; C4-C5-Si7-C8 -171°,0.2
3,C2-C3-C4-C5 72°; C3-C4-C5-O6 19°; C4-C5-Si7-C8 79°,3.2
4,C2-C3-C4-C5 65°; C3-C4-C5-O6 74°; C4-C5-Si7-C8 121°,3.3
5,C2-C3-C4-C5 -61°; C3-C4-C5-O6 125°; C4-C5-Si7-C8 89°,6.4